Computed conformers (gas phase, atoms numbered as in the SMILES, hydrogens last, from a machine-learned potential, ±0.1 kcal/mol)

N#C[C@H]1NCN[C@H]1C(=O)Nc1nnon1:

conformer: shape, ΔE (kcal/mol)
1: N6-C7-C8-O9 -174°; C7-C8-N10-C11 175°; C8-N10-C11-N12 -176°; hydrogen bond N10-H···N6 2.16 Å, 0.00
2: N6-C7-C8-O9 10°; C7-C8-N10-C11 -6°; C8-N10-C11-N12 -179°, 0.61
3: N6-C7-C8-O9 -175°; C7-C8-N10-C11 174°; C8-N10-C11-N12 8°; hydrogen bond N10-H···N6 2.12 Å, 1.35
4: N6-C7-C8-O9 155°; C7-C8-N10-C11 -177°; C8-N10-C11-N12 177°, 2.00
5: N6-C7-C8-O9 13°; C7-C8-N10-C11 5°; C8-N10-C11-N12 173°; hydrogen bond N6-H···O9 2.15 Å, 2.08

CS[C@H]1CCc2cccc(S[C@H]3CCSCC[C@@H]3F)c21:

1: C1-S2-C3-C4 -170°; C9-C10-S11-C12 -58°; C10-S11-C12-C13 171°, 0.00
2: C1-S2-C3-C4 83°; C9-C10-S11-C12 110°; C10-S11-C12-C13 151°, 0.39
3: C1-S2-C3-C4 77°; C9-C10-S11-C12 -66°; C10-S11-C12-C13 146°, 1.24
4: C1-S2-C3-C4 -167°; C9-C10-S11-C12 -68°; C10-S11-C12-C13 146°, 1.31
5: C1-S2-C3-C4 76°; C9-C10-S11-C12 56°; C10-S11-C12-C13 64°, 1.69